Bonds broken and formed (calculated, gas phase, 298.15 K, bond dissociation enthalpies in kcal/mol, machine-learned potential, ±0.6 kcal/mol):

CS(=O)(=O)c1nccc(CO)n1 + methane (C) -> dimethyl sulfone (CS(C)(=O)=O) + OCc1ccncn1; broken S-C in CS(=O)(=O)c1nccc(CO)n1 73.9, C-H in methane (C) 104.7; formed S-C in dimethyl sulfone (CS(C)(=O)=O) 72.3, C-H in OCc1ccncn1 109.2; ΔH 178.6 - 181.5 = -2.9 kcal/mol